Vibrations, calculated (gas phase, harmonic):

COC(=O)CN(/C=N\O)c1cccc(N)c1, C10H13N3O3

Harmonic vibrations (cm^-1): 23, 40, 57, 68, 100, 139, 145, 162, 197, 228, 242, 263, 284, 316, 359, 372, 397, 408, 465, 492, 522, 539, 577, 596, 612, 651, 700, 703, 724, 776, 831, 858, 861, 900, 907, 921, 952, 976, 1001, 1012, 1045, 1072, 1102, 1142, 1186, 1194, 1212, 1219, 1246, 1290, 1297, 1344, 1356, 1365, 1373, 1405, 1416, 1478, 1480, 1497, 1508, 1509, 1541, 1641, 1657, 1671, 1711, 1810, 3066, 3094, 3148, 3149, 3178, 3179, 3182, 3192, 3196, 3218, 3570, 3673, 3846
Zero-point energy: 145.6 kcal/mol
Entropy at 298.15 K (vibrations below 60 cm^-1 counted as 60): 527.2 J/(mol K)
Rotational constants (GHz): 0.763, 0.350, 0.260

COC(=O)CN(CN)[C@@]1([N+](=O)[O-])C[C@]1(Cl)C(C)(C)C, C11H20ClN3O4

Harmonic vibrations (cm^-1): 23, 48, 52, 59, 72, 86, 111, 124, 139, 142, 157, 176, 192, 211, 237, 243, 254, 267, 284, 288, 297, 313, 344, 353, 379, 392, 396, 405, 437, 462, 506, 550, 567, 589, 605, 670, 720, 768, 783, 787, 824, 867, 881, 904, 912, 951, 957, 966, 968, 994, 1024, 1037, 1050, 1061, 1074, 1094, 1106, 1131, 1184, 1186, 1196, 1218, 1244, 1255, 1259, 1278, 1296, 1330, 1379, 1388, 1397, 1402, 1407, 1416, 1433, 1443, 1471, 1480, 1481, 1488, 1495, 1497, 1499, 1499, 1509, 1510, 1524, 1538, 1586, 1668, 1812, 3010, 3036, 3038, 3054, 3066, 3083, 3109, 3112, 3119, 3120, 3129, 3139, 3143, 3148, 3152, 3158, 3182, 3256, 3529, 3624
Zero-point energy: 201.9 kcal/mol
Entropy at 298.15 K (vibrations below 60 cm^-1 counted as 60): 629.3 J/(mol K)
Rotational constants (GHz): 0.483, 0.277, 0.219

COC(=O)CN(CS(=O)(=O)c1ncno1)c1ncns1, C8H9N5O5S2

Harmonic vibrations (cm^-1): 22, 26, 38, 45, 64, 66, 78, 83, 139, 155, 164, 170, 210, 227, 255, 266, 281, 329, 363, 368, 390, 400, 499, 535, 550, 569, 575, 617, 648, 656, 700, 717, 742, 763, 788, 883, 904, 909, 922, 926, 931, 963, 982, 1003, 1031, 1055, 1168, 1179, 1186, 1191, 1216, 1221, 1232, 1241, 1263, 1288, 1304, 1318, 1338, 1379, 1403, 1423, 1437, 1470, 1476, 1483, 1498, 1507, 1514, 1578, 1590, 1806, 3067, 3072, 3073, 3121, 3149, 3158, 3191, 3226, 3278
Zero-point energy: 124.4 kcal/mol
Entropy at 298.15 K (vibrations below 60 cm^-1 counted as 60): 599.4 J/(mol K)
Rotational constants (GHz): 0.423, 0.246, 0.176